Calculated positions (Å), relaxed positions (Å), forces (eV/Å, ±0.009) and work on the way back, half of force times distance (eV), distorted molecules. Atoms in the order of the SMILES, hydrogens last

# FC(F)c1ccc(Cl)o1

atom x y z x0 y0 z0 Fx Fy Fz work
F1 -2.335 -1.299 -0.454 -2.335 -1.299 -0.454 -0.015 -0.126 -0.082 0.000
C2 -1.866 -0.284 0.316 -1.866 -0.284 0.316 3.406 -5.020 1.180 0.000
F3 -2.089 -0.643 1.606 -2.089 -0.643 1.606 0.014 -0.061 0.150 0.000
C4 -0.428 -0.046 0.067 -0.428 -0.046 0.067 0.043 -0.109 0.026 0.000
C5 0.240 1.054 -0.356 0.240 1.054 -0.356 0.011 0.010 -0.014 0.000
C6 1.622 0.688 -0.413 1.622 0.688 -0.413 -0.013 -0.020 0.017 0.000
C7 1.660 -0.608 -0.015 1.660 -0.608 -0.015 -0.014 0.022 -0.010 0.000
Cl8 2.946 -1.689 0.166 2.946 -1.689 0.166 0.012 -0.014 -0.001 0.000
O9 0.430 -1.082 0.282 0.430 -1.082 0.282 0.014 0.024 0.002 0.000
H10 -2.375 0.505 0.126 -2.446 0.612 0.100 -3.474 5.281 -1.265 0.422
H11 -0.195 2.008 -0.598 -0.195 2.008 -0.598 0.001 0.007 -0.002 0.000
H12 2.462 1.290 -0.702 2.462 1.290 -0.702 0.015 0.007 -0.003 0.000

Sum of the work: 0.422 eV. Energy above the relaxed shape: 0.370 eV

# C=CCc1ccc(CO)s1

atom x y z x0 y0 z0 Fx Fy Fz work
C1 -1.919 1.545 3.050 -1.791 1.453 2.941 13.899 0.476 -9.321 1.376
C2 -0.911 1.706 1.841 -1.001 1.798 1.925 -6.532 1.537 4.869 0.569
C3 0.468 1.221 1.638 0.371 1.234 1.704 -1.766 5.145 11.821 0.509
C4 0.631 0.573 0.559 0.508 0.525 0.390 -1.937 -6.443 -9.169 1.049
C5 1.397 0.741 -0.474 1.458 0.710 -0.574 6.177 2.671 -4.153 0.355
C6 1.228 -0.030 -1.642 1.304 -0.173 -1.680 -0.373 -3.910 -2.018 0.304
C7 0.148 -1.000 -1.395 0.235 -1.012 -1.547 5.236 1.396 -8.742 0.884
C8 -0.323 -1.940 -2.521 -0.237 -2.049 -2.513 2.149 -1.829 0.575 0.194
O9 -0.376 -3.274 -1.931 -0.301 -3.350 -1.951 2.075 -0.389 0.470 0.088
S10 -0.687 -0.665 -0.168 -0.591 -0.726 -0.061 -2.636 2.106 7.848 0.229
H11 -1.514 0.823 3.498 -1.466 0.733 3.680 2.226 -5.602 4.778 0.740
H12 -2.767 1.817 3.108 -2.776 1.880 3.059 -10.799 3.997 0.420 0.164
H13 -1.280 2.518 1.252 -1.351 2.514 1.189 0.246 0.224 -1.125 0.026
H14 1.026 2.188 1.787 1.112 2.037 1.719 0.279 -1.156 -0.531 0.117
H15 0.656 0.592 2.554 0.614 0.557 2.527 0.295 0.502 -0.467 -0.009
H16 2.366 1.497 -0.605 2.244 1.446 -0.487 -2.696 -1.707 1.110 0.273
H17 1.941 -0.204 -2.650 1.952 -0.184 -2.544 -1.933 0.925 3.186 0.167
H18 0.472 -2.013 -3.415 0.426 -2.025 -3.384 -2.003 0.819 1.773 0.069
H19 -1.366 -1.845 -2.803 -1.248 -1.835 -2.856 0.207 0.701 -0.482 0.028
H20 0.548 -3.483 -1.565 0.545 -3.532 -1.536 -2.116 0.536 -0.844 -0.022

Sum of the work: 7.111 eV. Energy above the relaxed shape: 7.124 eV